# Bond dissociation enthalpy by substituent, calculated (gas phase, 298.15 K, ±2 kJ/mol)

substituent: molecule | product | bond dissociation enthalpy (kJ/mol)
methoxycarbonyl: COC(=O)c1ccccc1N(C)C | COC(=O)c1cc[c]cc1N(C)C + [H] | 468.4
H: CN(C)c1ccccc1 | CN(C)c1c[c]ccc1 + [H] | 469.0
formyl: CN(C)c1ccccc1C=O | CN(C)c1c[c]ccc1C=O + [H] | 469.0
acetyl: CC(=O)c1ccccc1N(C)C | CC(=O)c1cc[c]cc1N(C)C + [H] | 469.6
phenyl: CN(C)c1ccccc1-c1ccccc1 | CN(C)c1c[c]ccc1-c1ccccc1 + [H] | 469.7
ethynyl: C#Cc1ccccc1N(C)C | C#Cc1cc[c]cc1N(C)C + [H] | 469.7
isopropyl: CC(C)c1ccccc1N(C)C | CC(C)c1cc[c]cc1N(C)C + [H] | 469.8
ethyl: CCc1ccccc1N(C)C | CCc1cc[c]cc1N(C)C + [H] | 469.8
benzyl: CN(C)c1ccccc1Cc1ccccc1 | CN(C)c1c[c]ccc1Cc1ccccc1 + [H] | 469.9
vinyl: C=Cc1ccccc1N(C)C | C=Cc1cc[c]cc1N(C)C + [H] | 469.9
methyl: Cc1ccccc1N(C)C | Cc1cc[c]cc1N(C)C + [H] | 469.9
aminomethyl: CN(C)c1ccccc1CN | CN(C)c1c[c]ccc1CN + [H] | 470.0
trifluoromethyl: CN(C)c1ccccc1C(F)(F)F | CN(C)c1c[c]ccc1C(F)(F)F + [H] | 470.1
cyano: CN(C)c1ccccc1C#N | CN(C)c1c[c]ccc1C#N + [H] | 470.1
methylsulfonyl: CN(C)c1ccccc1S(C)(=O)=O | CN(C)c1c[c]ccc1S(C)(=O)=O + [H] | 470.1
tert-butyl: CN(C)c1ccccc1C(C)(C)C | CN(C)c1c[c]ccc1C(C)(C)C + [H] | 470.1
carbamoyl: CN(C)c1ccccc1C(N)=O | CN(C)c1c[c]ccc1C(N)=O + [H] | 470.2
cyclopropyl: CN(C)c1ccccc1C1CC1 | CN(C)c1c[c]ccc1C1CC1 + [H] | 470.5
nitro: CN(C)c1ccccc1[N+](=O)[O-] | CN(C)c1c[c]ccc1[N+](=O)[O-] + [H] | 470.7
hydroxymethyl: CN(C)c1ccccc1CO | CN(C)c1c[c]ccc1CO + [H] | 470.8
bromo: CN(C)c1ccccc1Br | CN(C)c1c[c]ccc1Br + [H] | 471.3
chloro: CN(C)c1ccccc1Cl | CN(C)c1c[c]ccc1Cl + [H] | 471.5
carboxy: CN(C)c1ccccc1C(=O)O | CN(C)c1c[c]ccc1C(=O)O + [H] | 471.5
acetoxy: CC(=O)Oc1ccccc1N(C)C | CC(=O)Oc1cc[c]cc1N(C)C + [H] | 471.6
dimethylamino: CN(C)c1ccccc1N(C)C | CN(C)c1c[c]ccc1N(C)C + [H] | 471.7
mercapto: CN(C)c1ccccc1S | CN(C)c1c[c]ccc1S + [H] | 471.7
methylthio: CSc1ccccc1N(C)C | CSc1cc[c]cc1N(C)C + [H] | 471.9
acetamido: CC(=O)Nc1ccccc1N(C)C | CC(=O)Nc1cc[c]cc1N(C)C + [H] | 472.3
methoxy: COc1ccccc1N(C)C | COc1cc[c]cc1N(C)C + [H] | 472.9
amino: CN(C)c1ccccc1N | CN(C)c1c[c]ccc1N + [H] | 473.1
hydroxy: CN(C)c1ccccc1O | CN(C)c1c[c]ccc1O + [H] | 473.5
fluoro: CN(C)c1ccccc1F | CN(C)c1c[c]ccc1F + [H] | 474.1